# Isomers of C7H8O2S, computed (gas phase, 298.15 K, ±0.2 kcal/mol)

isomer	enthalpy above the lowest of these (kcal/mol)
OC(O)/C=C\c1cccs1	2.1
OC(O)/C=C/c1cccs1	0.0